A distorted molecule: calculated positions (Å), displacements from the relaxed shape (Å), forces (eV/Å, ±0.009) and work on the way back, half of force times distance (eV); atoms in the order of the SMILES, hydrogens last

NC(=O)[C@H]1C[C@@H]2CCC[C@H]1C2:

atom x y z dx dy dz Fx Fy Fz work
N1 3.246 -0.729 -0.662 0.000 0.000 0.000 -0.060 0.003 -0.007 0.000
C2 2.307 -0.692 0.325 0.000 0.000 0.000 0.016 -0.012 0.014 0.000
O3 2.616 -0.689 1.501 0.000 0.000 0.000 -0.004 0.002 -0.003 0.000
C4 0.873 -0.614 -0.162 0.000 0.000 0.000 -0.016 0.051 0.023 0.000
C5 -0.116 -1.264 0.834 0.000 0.000 0.000 -0.062 -0.137 0.241 0.000
C6 -1.073 -0.141 1.266 0.000 0.000 0.000 -1.150 -0.467 3.226 0.000
C7 -2.256 0.005 0.305 0.000 0.000 0.000 -0.123 -0.052 0.326 0.000
C8 -1.783 0.109 -1.145 0.000 0.000 0.000 0.098 -0.013 -0.026 0.000
C9 -0.622 1.093 -1.301 0.000 0.000 0.000 0.016 0.001 -0.050 0.000
C10 0.444 0.880 -0.225 0.000 0.000 0.000 -0.064 -0.069 -0.016 0.000
C11 -0.178 1.094 1.155 0.000 0.000 0.000 -0.074 0.003 0.309 0.000
H12 4.210 -0.641 -0.401 0.000 0.000 0.000 0.038 0.000 0.012 0.000
H13 2.991 -0.641 -1.626 0.000 0.000 0.000 0.004 -0.001 -0.014 0.000
H14 0.812 -1.066 -1.154 0.000 0.000 0.000 -0.012 -0.012 -0.016 0.000
H15 0.445 -1.626 1.694 0.000 0.000 0.000 -0.009 0.015 -0.027 0.000
H16 -0.643 -2.109 0.387 0.000 0.000 0.000 -0.010 0.028 0.019 0.000
H17 -1.547 -0.345 2.587 -0.109 -0.046 0.305 1.432 0.630 -4.046 0.710
H18 -2.933 -0.845 0.409 0.000 0.000 0.000 0.005 0.011 -0.007 0.000
H19 -2.821 0.900 0.577 0.000 0.000 0.000 0.008 -0.008 -0.001 0.000
H20 -2.610 0.397 -1.796 0.000 0.000 0.000 -0.001 -0.001 0.037 0.000
H21 -1.460 -0.878 -1.484 0.000 0.000 0.000 -0.004 0.004 0.001 0.000
H22 -0.182 0.991 -2.297 0.000 0.000 0.000 -0.009 0.004 0.017 0.000
H23 -0.991 2.119 -1.220 0.000 0.000 0.000 -0.002 0.009 0.005 0.000
H24 1.297 1.535 -0.409 0.000 0.000 0.000 0.008 0.016 0.019 0.000
H25 -0.731 2.031 1.223 0.000 0.000 0.000 -0.007 -0.008 0.004 0.000
H26 0.593 1.078 1.927 0.000 0.000 0.000 -0.015 0.007 -0.038 0.000

Sum of the work: 0.710 eV. Energy above the relaxed shape: 0.969 eV